Electron affinities of radicals (computed, isolated molecules, 298.15 K, ±0.5 kcal/mol)

{"radical": "N#Cc1ccc(C2COC(=O)[C]2F)cc1", "anion": "N#Cc1ccc(C2COC(=O)[C-]2F)cc1", "electron_affinity_kcal_per_mol": 54.2}
{"radical": "[NH]C(=O)C1C(=O)OCC1O", "anion": "[NH-]C(=O)C1C(=O)OCC1O", "electron_affinity_kcal_per_mol": 83.0}
{"radical": "NC(=O)[C]1C(=O)OCC1O", "anion": "NC(=O)[C-]1C(=O)OCC1O", "electron_affinity_kcal_per_mol": 70.6}
{"radical": "NC(=O)C1C(=O)OCC1[O]", "anion": "NC(=O)C1C(=O)OCC1[O-]", "electron_affinity_kcal_per_mol": 77.0}
{"radical": "[NH]C(=O)C1COC(=O)C1", "anion": "[NH-]C(=O)C1COC(=O)C1", "electron_affinity_kcal_per_mol": 81.2}
{"radical": "NC(=O)[C]1COC(=O)C1", "anion": "NC(=O)[C-]1COC(=O)C1", "electron_affinity_kcal_per_mol": 46.7}
{"radical": "NC(=O)C1[CH]C(=O)OC1", "anion": "NC(=O)C1[CH-]C(=O)OC1", "electron_affinity_kcal_per_mol": 54.6}
{"radical": "[NH]C(=O)C1COC(=O)C1Br", "anion": "[NH-]C(=O)C1COC(=O)C1Br", "electron_affinity_kcal_per_mol": 85.3}
{"radical": "NC(=O)C1COC(=O)[C]1Br", "anion": "NC(=O)C1COC(=O)[C-]1Br", "electron_affinity_kcal_per_mol": 60.3}
{"radical": "[NH]C1C(=O)OCC1C1CCC1", "anion": "[NH-]C1C(=O)OCC1C1CCC1", "electron_affinity_kcal_per_mol": 36.3}
{"radical": "N[C]1C(=O)OCC1C1CCC1", "anion": "N[C-]1C(=O)OCC1C1CCC1", "electron_affinity_kcal_per_mol": 28.3}
{"radical": "[NH]C1COC(=O)C1", "anion": "[NH-]C1COC(=O)C1", "electron_affinity_kcal_per_mol": 37.0}
{"radical": "NC1[CH]C(=O)OC1", "anion": "NC1[CH-]C(=O)OC1", "electron_affinity_kcal_per_mol": 46.5}
{"radical": "[NH]CC1COC(=O)C1", "anion": "[NH-]CC1COC(=O)C1", "electron_affinity_kcal_per_mol": 31.9}
{"radical": "NCC1[CH]C(=O)OC1", "anion": "NCC1[CH-]C(=O)OC1", "electron_affinity_kcal_per_mol": 43.6}
{"radical": "[NH]CC1COC(=O)C1N", "anion": "[NH-]CC1COC(=O)C1N", "electron_affinity_kcal_per_mol": 33.6}
{"radical": "NCC1COC(=O)[C]1N", "anion": "NCC1COC(=O)[C-]1N", "electron_affinity_kcal_per_mol": 28.6}
{"radical": "[NH]C1C(=O)OCC1CN", "anion": "[NH-]C1C(=O)OCC1CN", "electron_affinity_kcal_per_mol": 39.8}
{"radical": "[NH]c1ccc(C2CCOC2=O)cc1", "anion": "[NH-]c1ccc(C2CCOC2=O)cc1", "electron_affinity_kcal_per_mol": 43.3}
{"radical": "Nc1ccc([C]2CCOC2=O)cc1", "anion": "Nc1ccc([C-]2CCOC2=O)cc1", "electron_affinity_kcal_per_mol": 40.7}
{"radical": "[O]C(=O)CC1COC(=O)C1B(O)O", "anion": "O=C([O-])CC1COC(=O)C1B(O)O", "electron_affinity_kcal_per_mol": 100.7}
{"radical": "O=C(O)[CH]C1COC(=O)C1B(O)O", "anion": "O=C(O)[CH-]C1COC(=O)C1B(O)O", "electron_affinity_kcal_per_mol": 67.4}
{"radical": "O=C(O)CC1COC(=O)[C]1B(O)O", "anion": "O=C(O)CC1COC(=O)[C-]1B(O)O", "electron_affinity_kcal_per_mol": 61.5}
{"radical": "[O]B(O)C1C(=O)OCC1CC(=O)O", "anion": "O=C(O)CC1COC(=O)C1B([O-])O", "electron_affinity_kcal_per_mol": 83.5}
{"radical": "[O]C(=O)CC1COC(=O)C1C(F)(F)F", "anion": "O=C([O-])CC1COC(=O)C1C(F)(F)F", "electron_affinity_kcal_per_mol": 97.4}
{"radical": "O=C(O)[CH]C1COC(=O)C1C(F)(F)F", "anion": "O=C(O)[CH-]C1COC(=O)C1C(F)(F)F", "electron_affinity_kcal_per_mol": 62.5}
{"radical": "O=C(O)CC1COC(=O)[C]1C(F)(F)F", "anion": "O=C(O)CC1COC(=O)[C-]1C(F)(F)F", "electron_affinity_kcal_per_mol": 66.6}